Isomers, calculated (gas phase, 298.15 K)

C6H5ClN2O2 (±2 kJ/mol)

isomer: relative enthalpy (kJ/mol)
NC(=O)c1cncc(Cl)c1O: 0
O=C(O)Cc1ccnc(Cl)n1: 26
CC(=O)Oc1ccnc(Cl)n1: 56
CC(=O)Oc1ncc(Cl)cn1: 64
COC(=O)c1cnc(Cl)nc1: 77
COC(=O)c1ccnc(Cl)n1: 85
COC(=O)c1nccc(Cl)n1: 95
COC(=O)c1cncc(Cl)n1: 101
COC(=O)c1ncc(Cl)cn1: 107
O=Cc1cc(Cl)nc(CO)n1: 116
COC(=O)c1ccc(Cl)nn1: 178
Nc1cccc([N+](=O)[O-])c1Cl: 330

C6H9N (±0.7 kJ/mol)

CC#C[C@@H]1N[C@H]1C: 0
CC#C[C@@H]1N[C@@H]1C: 2

C12H20N6O3S (±4 kJ/mol)

CCCN[C@@H](OC(=O)c1nnns1)C(=O)N[C@H]1CCCCN1: 0
CN(C)/C(=N\O)c1nsc(NN)c1NC(=O)[C@@H]1CCCCO1: 149

C8H6O3 (±2 kJ/mol)

O=Cc1cccc(C(=O)O)c1: 0
O=Cc1ccccc1C(=O)O: 18
O=C(O)C=C=Cc1ccco1: 209
C#Cc1cocc1C(=O)OC: 267
O=C(O)C1=C[C@@H]1c1ccco1: 308
C#CCC(=O)OC(=O)CC#C: 366